# Isomers of C3H5ClOS (computed, gas phase, 298.15 K, ±0.16 kcal/mol)

isomer: relative enthalpy (kcal/mol)
- O[C@H]1CS[C@H]1Cl: 0.0
- O[C@H]1CS[C@@H]1Cl: 1.2